## Enthalpies of isomers (computed, gas phase, 298.15 K)

### C18H21NO4 (±4 kJ/mol)

| isomer | ΔH relative to the lowest isomer listed (kJ/mol) |
| --- | --- |
| CC[C@@H]1[C@H](C#C[C@@H](O)c2ccccc2C(=O)O)CNC[C@@H]1C=O | 0 |
| CC(=O)/C(CCO[C@@H]1c2ccccc2[C@@H]2[C@H]1CC[C@H]2C=O)=N\O | 73 |

### C16H30N2O3S2 (±1.4 kJ/mol)

| isomer | ΔH relative to the lowest isomer listed (kJ/mol) |
| --- | --- |
| CO[C@@]12CCCC[C@H]1C[C@@H](S(=O)(=O)N[C@@H]1CCCCNCC1)S2 | 0 |
| CO[C@@]12CCCC[C@@H]1C[C@H](S(=O)(=O)N[C@@H]1CCCCNCC1)S2 | 1 |
| CO[C@@]12CCCC[C@@H]1C[C@@H](S(=O)(=O)N[C@H]1CCCCNCC1)S2 | 4 |
| CO[C@@]12CCCC[C@@H]1C[C@@H](S(=O)(=O)N[C@@H]1CCCCNCC1)S2 | 6 |

### C11H12O2 (±1 kJ/mol)

| isomer | ΔH relative to the lowest isomer listed (kJ/mol) |
| --- | --- |
| O=Cc1cccc(/C=C/CCO)c1 | 0 |
| O=Cc1cccc(/C=C\CCO)c1 | 6 |

### C9H15NO (±0.9 kJ/mol)

| isomer | ΔH relative to the lowest isomer listed (kJ/mol) |
| --- | --- |
| C=C[C@@]12CCC[C@@H]1OCNC2 | 0 |
| C=C[C@@]12CCC[C@H]1OCNC2 | 18 |

### C15H20N2O2 (±1.2 kJ/mol)

| isomer | ΔH relative to the lowest isomer listed (kJ/mol) |
| --- | --- |
| Cc1ccc(CCO)c(/N=C/[C@@H]2C[C@H]3N[C@H]3[C@@H]2O)c1 | 0 |
| Cc1ccc(CCO)c(/N=C\[C@@H]2C[C@@H]3N[C@@H]3[C@H]2O)c1 | 32 |

### C5H6N2 (±0.7 kJ/mol)

| isomer | ΔH relative to the lowest isomer listed (kJ/mol) |
| --- | --- |
| C/N=C/C=C\C#N | 0 |
| C/N=C/C=C/C#N | 1 |
| C/N=C\C=C\C#N | 19 |
| C/N=C\C=C/C#N | 22 |